Computed vibrations (gas phase, harmonic)

**C=C[C@H]1NCC[C@H]2CCCNCC[C@H]2[C@H]1NC(C)=O, C15H27N3O**

Vibrational wavenumbers, cm⁻¹: 43, 48, 59, 65, 79, 84, 111, 142, 156, 189, 197, 218, 233, 259, 265, 282, 300, 323, 348, 374, 381, 394, 420, 441, 466, 490, 527, 567, 611, 628, 645, 681, 697, 717, 745, 765, 804, 813, 845, 846, 889, 909, 916, 923, 946, 962, 978, 987, 994, 1004, 1016, 1019, 1044, 1058, 1059, 1067, 1078, 1117, 1119, 1141, 1146, 1164, 1178, 1195, 1215, 1220, 1245, 1247, 1264, 1279, 1282, 1295, 1303, 1311, 1320, 1323, 1325, 1338, 1354, 1366, 1376, 1380, 1394, 1396, 1402, 1404, 1413, 1421, 1426, 1433, 1463, 1478, 1479, 1480, 1491, 1494, 1495, 1504, 1505, 1510, 1515, 1524, 1535, 1693, 1735, 2949, 2973, 2984, 2991, 3006, 3013, 3025, 3037, 3045, 3048, 3051, 3052, 3058, 3062, 3067, 3069, 3075, 3082, 3091, 3131, 3141, 3151, 3152, 3236, 3530, 3559, 3597
Zero-point energy: 261.6 kcal/mol
Entropy at 298.15 K (vibrations below 60 cm^-1 counted as 60): 588.3 J/(mol K)
Rotational constants (GHz): 0.493, 0.304, 0.239

**C=C[C@H]1NCC[C@H]2CCCNCC[C@H]2[C@@H]1NC(C)=O, C15H27N3O**

Vibrational wavenumbers, cm⁻¹: 40, 46, 60, 63, 78, 91, 115, 132, 157, 195, 206, 223, 239, 270, 276, 288, 298, 320, 334, 351, 376, 416, 420, 457, 501, 518, 533, 544, 566, 615, 634, 662, 673, 702, 708, 744, 786, 817, 840, 865, 880, 900, 915, 932, 946, 965, 968, 1000, 1006, 1012, 1021, 1035, 1041, 1049, 1060, 1072, 1092, 1113, 1118, 1137, 1159, 1177, 1182, 1187, 1200, 1215, 1241, 1245, 1253, 1277, 1278, 1286, 1300, 1323, 1327, 1328, 1335, 1350, 1363, 1368, 1376, 1382, 1386, 1394, 1400, 1406, 1411, 1416, 1425, 1437, 1467, 1480, 1481, 1484, 1491, 1494, 1497, 1500, 1509, 1515, 1524, 1529, 1535, 1684, 1725, 2985, 3010, 3013, 3016, 3017, 3024, 3027, 3036, 3039, 3054, 3055, 3058, 3062, 3067, 3067, 3072, 3078, 3082, 3096, 3138, 3140, 3147, 3182, 3234, 3534, 3541, 3608
Zero-point energy: 261.8 kcal/mol
Entropy at 298.15 K (vibrations below 60 cm^-1 counted as 60): 587.3 J/(mol K)
Rotational constants (GHz): 0.426, 0.330, 0.263

**C=C[C@H]1NCC[C@H]2CCCNCC[C@@H]2[C@H]1NC(C)=O, C15H27N3O**

Vibrational wavenumbers, cm⁻¹: 29, 48, 53, 62, 65, 83, 101, 121, 156, 167, 185, 225, 237, 261, 274, 294, 300, 333, 362, 382, 384, 403, 423, 450, 490, 499, 524, 538, 541, 616, 638, 660, 684, 702, 726, 734, 777, 835, 847, 866, 889, 896, 908, 946, 959, 968, 976, 992, 1006, 1016, 1019, 1037, 1046, 1058, 1061, 1075, 1104, 1120, 1133, 1150, 1167, 1172, 1179, 1186, 1204, 1215, 1227, 1252, 1261, 1275, 1288, 1295, 1311, 1314, 1328, 1334, 1341, 1349, 1358, 1376, 1377, 1386, 1388, 1396, 1401, 1405, 1410, 1419, 1427, 1444, 1463, 1479, 1481, 1483, 1484, 1491, 1493, 1497, 1501, 1503, 1504, 1512, 1539, 1693, 1732, 2944, 2950, 2971, 2988, 3002, 3014, 3021, 3025, 3033, 3042, 3045, 3053, 3057, 3068, 3072, 3075, 3078, 3085, 3099, 3134, 3140, 3148, 3160, 3234, 3531, 3578, 3611
Zero-point energy: 261.5 kcal/mol
Entropy at 298.15 K (vibrations below 60 cm^-1 counted as 60): 592.9 J/(mol K)
Rotational constants (GHz): 0.475, 0.301, 0.257

**C=C[C@H]1NCCC[C@@H]1[Si](C)(C)CC#N, C11H20N2Si**

Vibrational wavenumbers, cm⁻¹: 35, 47, 68, 91, 100, 123, 139, 163, 182, 183, 188, 206, 221, 238, 290, 308, 343, 362, 368, 411, 450, 477, 498, 545, 637, 666, 680, 704, 712, 753, 780, 812, 827, 839, 859, 869, 888, 913, 949, 953, 964, 995, 1010, 1027, 1065, 1095, 1101, 1161, 1173, 1175, 1179, 1190, 1216, 1260, 1283, 1290, 1296, 1310, 1320, 1339, 1355, 1374, 1384, 1408, 1447, 1459, 1462, 1464, 1471, 1474, 1483, 1489, 1493, 1510, 1691, 2281, 2919, 2934, 2991, 3004, 3029, 3029, 3039, 3059, 3080, 3085, 3091, 3111, 3112, 3118, 3119, 3120, 3137, 3148, 3232, 3518
Zero-point energy: 183.6 kcal/mol
Entropy at 298.15 K (vibrations below 60 cm^-1 counted as 60): 544.4 J/(mol K)
Rotational constants (GHz): 0.979, 0.405, 0.326